**Conformers (computed, isolated molecules, atoms numbered as in the SMILES, hydrogens last, from a machine-learned potential, ±0.4 kJ/mol)**

CC(=O)[C@H]1CC[C@@H]2CCO[C@@H]2C1:

conformer,shape,relative energy (kJ/mol)
1,C1-C2-C4-C5 158°; C2 on C4 equatorial; C8 on C7 equatorial; O10 on C11 axial,0.0
2,C1-C2-C4-C5 -81°; C2 on C4 equatorial; C8 on C7 equatorial; O10 on C11 axial,6.3
3,C1-C2-C4-C5 -174°; C2 on C4 axial; C8 on C7 axial; O10 on C11 equatorial,10.7
4,C1-C2-C4-C5 150°,12.4
5,C1-C2-C4-C5 74°; C2 on C4 axial; C8 on C7 axial; O10 on C11 equatorial,13.2

NNc1c(N)nnn1C(=O)CC(=O)Oc1ccoc1:

conformer,shape,relative energy (kJ/mol)
1,H20-N1-N2-C3 -152°; N1-N2-C3-C4 28°; C3-C4-N5-H23 16°; N7-N8-C9-O10 -179°; N8-C9-C11-C12 -74°; hydrogen bond N2-H···O10 2.09 Å,0.0
2,H20-N1-N2-C3 -92°; N1-N2-C3-C4 -25°; C3-C4-N5-H23 -19°; N7-N8-C9-O10 174°; N8-C9-C11-C12 -61°; hydrogen bond N2-H···O10 2.11 Å,5.7
3,H20-N1-N2-C3 151°; N1-N2-C3-C4 -27°; C3-C4-N5-H23 -146°; N7-N8-C9-O10 176°; N8-C9-C11-C12 -57°; hydrogen bond N2-H···O10 2.10 Å,6.1
4,H20-N1-N2-C3 -37°; N1-N2-C3-C4 -25°; C3-C4-N5-H23 -107°; N7-N8-C9-O10 177°; N8-C9-C11-C12 -64°; hydrogen bond N2-H···O10 2.10 Å,7.5
5,H20-N1-N2-C3 -92°; N1-N2-C3-C4 -27°; C3-C4-N5-H23 -144°; N7-N8-C9-O10 176°; N8-C9-C11-C12 -178°; hydrogen bond N2-H···O10 2.09 Å,9.5